Calculated positions (Å) and forces (meV/Å, ±9), a distorted molecule. Atoms in the order of the SMILES, hydrogens last

C=C[C@@H](S)N=C=O

Energy above the relaxed shape: 11065 meV

12
positions, forces
C -1.333 0.233 -1.255 -5147 17734 -589
C -0.573 0.899 -0.534 8544 8713 3171
C 0.894 0.409 0.177 -22463 -4696 8069
S 0.336 0.745 2.066 18005 4002 -855
N 0.604 -0.932 -0.320 3655 -7626 4198
C 1.248 -2.054 0.432 -3168 6507 -3477
O 1.510 -2.988 1.027 259 -1000 259
H -2.219 0.878 -1.768 2041 -1418 1215
H -1.414 -0.572 -1.436 -1173 -18798 -3699
H -0.378 2.318 -0.566 -1497 -4338 143
H 1.621 0.512 -0.222 16569 5020 -7450
H -0.691 0.489 2.080 -15626 -4101 -985